# Proton affinities, computed (gas phase, 298.15 K, ±0.5 kcal/mol)

## CCOC(=O)CSC

ion formed: atom, proton affinity (kcal/mol)
CCOC(=[OH+])CSC: O, 205.4
CCOC(=O)C[SH+]C: S, 202.3
CC[OH+]C(=O)CSC: O, 187.4

## CN(C)CC(=O)OCF

C[NH+](C)CC(=O)OCF: N, 225.6

## CN(C)CC(=O)OCO

C[NH+](C)CC(=O)OCO: N, 227.8

## CN(C)CC(=O)OCS

C[NH+](C)CC(=O)OCS: N, 228.5
CN(C)CC(=O)OC[SH2+]: S, 186.4